Conformers (computed, isolated molecules, atoms numbered as in the SMILES, hydrogens last, ±0.4 kJ/mol):

**CS(=O)(=O)C[C@@](N)(C#N)[C@H]1CO1**

conformer,shape,energy above the lowest (kJ/mol)
1,C1-S2-C5-C6 -86°; S2-C5-C6-N7 -67°; C5-C6-N7-H18 178°; C5-C6-C10-C11 -139°; hydrogen bond N7-H···O4 2.10 Å,0.0
2,C1-S2-C5-C6 90°; S2-C5-C6-N7 71°; C5-C6-N7-H18 177°; C5-C6-C10-C11 -129°; hydrogen bond N7-H···O4 2.16 Å,8.7
3,C1-S2-C5-C6 84°; S2-C5-C6-N7 -176°; C5-C6-N7-H18 -170°; C5-C6-C10-C11 83°,9.2
4,C1-S2-C5-C6 -166°; S2-C5-C6-N7 74°; C5-C6-N7-H18 -174°; C5-C6-C10-C11 97°; hydrogen bond N7-H···O3 2.14 Å,9.5
5,C1-S2-C5-C6 -90°; S2-C5-C6-N7 46°; C5-C6-N7-H18 165°; C5-C6-C10-C11 -136°; hydrogen bond N7-H···O3 2.26 Å,11.3

**C[S@@](=O)[C@](N)(C#N)CC(C)(C)C**

conformer,shape,energy above the lowest (kJ/mol)
1,C1-S2-C4-N5 -176°; S2-C4-N5-H16 60°; S2-C4-C8-C9 -167°; C4-C8-C9-C10 76°,0.0
2,C1-S2-C4-N5 64°; S2-C4-N5-H16 -96°; S2-C4-C8-C9 163°; C4-C8-C9-C10 46°,7.3
3,C1-S2-C4-N5 72°; S2-C4-N5-H16 61°; S2-C4-C8-C9 -175°; C4-C8-C9-C10 73°,9.1
4,C1-S2-C4-N5 -74°; S2-C4-N5-H16 81°; S2-C4-C8-C9 177°; C4-C8-C9-C10 71°; hydrogen bond N5-H···O3 2.23 Å,10.2
5,C1-S2-C4-N5 72°; S2-C4-N5-H16 84°; S2-C4-C8-C9 -173°; C4-C8-C9-C10 -171°,10.9

**C[S@@](=O)[C@@](N)(C#N)CC(F)F**

conformer,shape,energy above the lowest (kJ/mol)
1,C1-S2-C4-N5 -62°; S2-C4-N5-H15 -164°; S2-C4-C8-C9 -172°; C4-C8-C9-F10 -179°; hydrogen bond N5-H···O3 2.24 Å,0.0
2,C1-S2-C4-N5 -67°; S2-C4-N5-H15 -55°; S2-C4-C8-C9 61°; C4-C8-C9-F10 64°,1.4
3,C1-S2-C4-N5 -162°; S2-C4-N5-H15 59°; S2-C4-C8-C9 -173°; C4-C8-C9-F10 -61°,3.8
4,C1-S2-C4-N5 -62°; S2-C4-N5-H15 -168°; S2-C4-C8-C9 66°; C4-C8-C9-F10 68°,5.4
5,C1-S2-C4-N5 -157°; S2-C4-N5-H15 49°; S2-C4-C8-C9 52°; C4-C8-C9-F10 62°,8.7